Effects of one substituent, calculated (gas phase, 298.15 K, machine-learned potential, ±2 kJ/mol)

Bond dissociation enthalpy

| substituent | molecule | product | bond dissociation enthalpy (kJ/mol) |
| --- | --- | --- | --- |
| mercapto | O=CCC(=O)NCS | [NH]C(=O)CC=O + [CH2]S | 387.6 |
| methylthio | CSCNC(=O)CC=O | [CH2]SC + [NH]C(=O)CC=O | 380.9 |
| nitro | O=CCC(=O)NC[N+](=O)[O-] | [NH]C(=O)CC=O + [CH2][N+](=O)[O-] | 414.2 |
| bromo | O=CCC(=O)NCBr | [NH]C(=O)CC=O + [CH2]Br | 409.8 |
| hydroxymethyl | O=CCC(=O)NCCO | [NH]C(=O)CC=O + [CH2]CO | 421.1 |
| methoxycarbonyl | COC(=O)CNC(=O)CC=O | [CH2]C(=O)OC + [NH]C(=O)CC=O | 391.5 |
| ethyl | CCCNC(=O)CC=O | [CH2]CC + [NH]C(=O)CC=O | 412.3 |
| methoxy | COCNC(=O)CC=O | [CH2]OC + [NH]C(=O)CC=O | 410.0 |
| silyl | O=CCC(=O)NC[SiH3] | [NH]C(=O)CC=O + [CH2][SiH3] | 387.9 |
| trifluoromethyl | O=CCC(=O)NCC(F)(F)F | [NH]C(=O)CC=O + [CH2]C(F)(F)F | 415.0 |
| phenyl | O=CCC(=O)NCc1ccccc1 | [NH]C(=O)CC=O + [CH2]c1ccccc1 | 359.3 |
| chloro | O=CCC(=O)NCCl | [NH]C(=O)CC=O + [CH2]Cl | 404.9 |

Hydrogenation of the C=O bond with [H][H]

| substituent | molecule | product | reaction enthalpy (kJ/mol) |
| --- | --- | --- | --- |
| chloromethyl | O=CC(CCCl)C(=O)O | O=C(O)C(CO)CCCl | -84.3 |
| H | CC(C=O)C(=O)O | CC(CO)C(=O)O | -85.9 |
| propynyl | CC#CCC(C=O)C(=O)O | CC#CCC(CO)C(=O)O | -88.0 |
| dihydroxyboryl | O=CC(CB(O)O)C(=O)O | O=C(O)C(CO)CB(O)O | -74.5 |
| isopropyl | CC(C)CC(C=O)C(=O)O | CC(C)CC(CO)C(=O)O | -84.3 |
| propargyl | C#CCCC(C=O)C(=O)O | C#CCCC(CO)C(=O)O | -85.4 |
| 4-fluorophenyl | O=CC(Cc1ccc(F)cc1)C(=O)O | O=C(O)C(CO)Cc1ccc(F)cc1 | -88.7 |
| 4-cyanophenyl | N#Cc1ccc(CC(C=O)C(=O)O)cc1 | N#Cc1ccc(CC(CO)C(=O)O)cc1 | -88.5 |

Proton affinity

| substituent | molecule | product | proton affinity (kJ/mol) |
| --- | --- | --- | --- |
| acetamido | CC(=O)Nc1ccc(C(F)(F)F)cn1 | CC(=O)Nc1ccc(C(F)(F)F)c[nH+]1 | 926.2 |
| ethyl | CCc1ccc(C(F)(F)F)cn1 | CCc1ccc(C(F)(F)F)c[nH+]1 | 915.2 |
| formyl | O=Cc1ccc(C(F)(F)F)cn1 | O=Cc1ccc(C(F)(F)F)c[nH+]1 | 875.9 |
| aminomethyl | NCc1ccc(C(F)(F)F)cn1 | NCc1ccc(C(F)(F)F)c[nH+]1 | 945.1 |
| benzyl | FC(F)(F)c1ccc(Cc2ccccc2)nc1 | FC(F)(F)c1ccc(Cc2ccccc2)[nH+]c1 | 936.7 |
| ethynyl | C#Cc1ccc(C(F)(F)F)cn1 | C#Cc1ccc(C(F)(F)F)c[nH+]1 | 897.4 |
| carboxy | O=C(O)c1ccc(C(F)(F)F)cn1 | O=C(O)c1ccc(C(F)(F)F)c[nH+]1 | 880.8 |
| phenyl | FC(F)(F)c1ccc(-c2ccccc2)nc1 | FC(F)(F)c1ccc(-c2ccccc2)[nH+]c1 | 923.7 |
| H | FC(F)(F)c1cccnc1 (3-trifluoromethylpyridine) | FC(F)(F)c1ccc[nH+]c1 | 892.4 |
| fluoro | Fc1ccc(C(F)(F)F)cn1 | Fc1ccc(C(F)(F)F)c[nH+]1 | 847.8 |
| amino | Nc1ccc(C(F)(F)F)cn1 | Nc1ccc(C(F)(F)F)c[nH+]1 | 912.1 |
| acetyl | CC(=O)c1ccc(C(F)(F)F)cn1 | CC(=O)c1ccc(C(F)(F)F)c[nH+]1 | 894.3 |